**Calculated geometry of C[C@@H](S)CCC=O, C5H10OS (gas phase, Å, at the energy minimum)**

Rotational constants (GHz): 3.201, 1.298, 1.129

17
C5H10OS
C -0.6241 -0.3056 -0.2967
H 1.3820 0.0908 0.3518
C 1.2342 0.6034 -1.7245
H -0.4055 -1.2580 -0.7846
C -0.3283 -1.5282 1.8999
O 0.6734 -2.0698 1.4957
H 2.1449 1.1972 -1.7413
H 1.4615 -0.4008 -2.0841
H 0.5188 1.0568 -2.4126
H -0.6902 -1.7262 2.9246
S 0.3961 2.2022 0.3689
H -2.1725 -1.0028 1.0542
C 0.6501 0.5355 -0.3235
H -0.4252 2.6335 -0.5976
H -1.3880 0.1975 -0.8936
H -1.2615 0.3506 1.6683
C -1.1657 -0.5762 1.0950